# Conformers (calculated, isolated molecules, atoms numbered as in the SMILES, hydrogens last, ±0.004 eV)

## CC#CC[C@H](OC(C)=O)C(C)(C)C

conformer	shape	ΔE (eV)
1	C3-C4-C5-O6 -64°; C4-C5-O6-C7 121°; C5-O6-C7-C8 -177°; C4-C5-C10-C11 176°	0.000
2	C3-C4-C5-O6 52°; C4-C5-O6-C7 78°; C5-O6-C7-C8 -179°; C4-C5-C10-C11 66°	0.040
3	C3-C4-C5-O6 53°; C4-C5-O6-C7 78°; C5-O6-C7-C8 -179°; C4-C5-C10-C11 -54°	0.040
4	C3-C4-C5-O6 -158°; C4-C5-O6-C7 83°; C5-O6-C7-C8 179°; C4-C5-C10-C11 -58°	0.049
5	C3-C4-C5-O6 -46°; C4-C5-O6-C7 -43°; C5-O6-C7-C8 171°; C4-C5-C10-C11 -174°	0.186

## CC#CC[C@H](OC(C)=O)c1ccc(F)cc1

conformer	shape	ΔE (eV)
1	C3-C4-C5-O6 -177°; C4-C5-O6-C7 158°; C5-O6-C7-C8 176°; C4-C5-C10-C11 -114°	0.000
2	C3-C4-C5-O6 -179°; C4-C5-O6-C7 83°; C5-O6-C7-C8 179°; C4-C5-C10-C11 -103°	0.009
3	C3-C4-C5-O6 -64°; C4-C5-O6-C7 157°; C5-O6-C7-C8 179°; C4-C5-C10-C11 65°	0.011
4	C3-C4-C5-O6 -65°; C4-C5-O6-C7 156°; C5-O6-C7-C8 178°; C4-C5-C10-C11 -118°	0.012
5	C3-C4-C5-O6 58°; C4-C5-O6-C7 78°; C5-O6-C7-C8 -179°; C4-C5-C10-C11 -89°	0.016

## CC#CC[C@H](OC(C)=O)c1ccc(OC)cc1

conformer	shape	ΔE (eV)
1	C3-C4-C5-O6 -175°; C4-C5-O6-C7 159°; C5-O6-C7-C8 176°; C4-C5-C10-C11 63°; C12-C13-O14-C15 179°	0.000
2	C3-C4-C5-O6 -64°; C4-C5-O6-C7 155°; C5-O6-C7-C8 178°; C4-C5-C10-C11 -122°; C12-C13-O14-C15 0°	0.004
3	C3-C4-C5-O6 -177°; C4-C5-O6-C7 83°; C5-O6-C7-C8 180°; C4-C5-C10-C11 -105°; C12-C13-O14-C15 0°	0.010
4	C3-C4-C5-O6 59°; C4-C5-O6-C7 79°; C5-O6-C7-C8 -180°; C4-C5-C10-C11 -90°; C12-C13-O14-C15 180°	0.020
5	C3-C4-C5-O6 63°; C4-C5-O6-C7 156°; C5-O6-C7-C8 176°; C4-C5-C10-C11 -93°; C12-C13-O14-C15 180°	0.043

## CC#CC[C@H](OC(C)=O)c1cccs1

conformer	shape	ΔE (eV)
1	C3-C4-C5-O6 -177°; C4-C5-O6-C7 155°; C5-O6-C7-C8 176°; C4-C5-C10-C11 -138°	0.000
2	C3-C4-C5-O6 -64°; C4-C5-O6-C7 151°; C5-O6-C7-C8 178°; C4-C5-C10-C11 -136°	0.003
3	C3-C4-C5-O6 -179°; C4-C5-O6-C7 83°; C5-O6-C7-C8 179°; C4-C5-C10-C11 -111°	0.017
4	C3-C4-C5-O6 54°; C4-C5-O6-C7 79°; C5-O6-C7-C8 -179°; C4-C5-C10-C11 -118°	0.029
5	C3-C4-C5-O6 54°; C4-C5-O6-C7 78°; C5-O6-C7-C8 -178°; C4-C5-C10-C11 -116°	0.031